A relaxed molecule, computed positions (Å). Atoms in no particular order

26
C8H15NO2
C -0.111 -0.421 -3.233
H -0.852 2.282 -1.353
H -0.899 1.701 1.041
H 0.348 -1.239 -1.443
O -0.557 0.409 -0.534
C 1.141 1.090 1.063
H 0.388 -2.315 -2.731
C 1.581 2.244 1.558
O -0.013 -1.470 1.425
C -0.451 -2.576 2.179
H 1.828 0.282 0.844
H -0.282 -0.736 -4.254
H 0.212 -3.406 1.953
C -0.310 0.805 0.803
C -0.449 0.826 -2.873
H -0.766 -0.048 2.719
C -0.228 1.395 -1.507
H 0.816 1.701 -1.374
H -1.858 -0.546 1.400
H -1.477 -2.851 1.917
H 0.899 3.058 1.776
H 2.628 2.408 1.763
H -0.408 -2.363 3.252
H -0.880 1.470 -3.623
N 0.513 -1.364 -2.431
C -0.815 -0.336 1.662

Bonds of each atom but hydrogen, with their lengths:
C1: H12 1.082, C15 1.341, N25 1.386
O5: C14 1.416, C17 1.424
C6: C8 1.331, H11 1.083, C14 1.501
C8: C6 1.331, H21 1.084, H22 1.079
O9: C10 1.408, C26 1.409
C10: O9 1.408, H13 1.086, H20 1.094, H23 1.095
C14: H3 1.098, O5 1.416, C6 1.501, C26 1.515
C15: C1 1.341, C17 1.496, H24 1.078
C17: H2 1.095, O5 1.424, C15 1.496, H18 1.096
N25: C1 1.386, H4 1.009, H7 1.005
C26: O9 1.409, C14 1.515, H16 1.097, H19 1.096

Double bonds: C1=C15, C6=C8

SMILES: C=C[C@H](COC)OC/C=C\N

Atoms in the order of the SMILES: C8, C6, C14, C26, O9, C10, O5, C17, C15, C1, N25